**Bond lengths and angles (calculated, isolated molecules, atoms numbered as in the SMILES, hydrogens last)**

CCO[C@H]1C[C@H]2NCC[C@@H](NC)[C@H]2N[C@@H](F)[C@@H]1C(C)(C)C:

{"bond": "C1-C2", "length_angstrom": 1.510}
{"bond": "C2-O3", "length_angstrom": 1.413}
{"bond": "O3-C4", "length_angstrom": 1.422}
{"bond": "C4-C5", "length_angstrom": 1.533}
{"bond": "C5-C6", "length_angstrom": 1.527}
{"bond": "C6-N7", "length_angstrom": 1.459}
{"bond": "N7-C8", "length_angstrom": 1.457}
{"bond": "C8-C9", "length_angstrom": 1.520}
{"bond": "C9-C10", "length_angstrom": 1.529}
{"bond": "C10-N11", "length_angstrom": 1.452}
{"bond": "N11-C12", "length_angstrom": 1.452}
{"bond": "C10-C13", "length_angstrom": 1.531}
{"bond": "C13-N14", "length_angstrom": 1.458}
{"bond": "N14-C15", "length_angstrom": 1.436}
{"bond": "C15-F16", "length_angstrom": 1.388}
{"bond": "C15-C17", "length_angstrom": 1.546}
{"bond": "C17-C18", "length_angstrom": 1.571}
{"bond": "C18-C19", "length_angstrom": 1.533}
{"bond": "C18-C20", "length_angstrom": 1.531}
{"bond": "C18-C21", "length_angstrom": 1.536}
{"bond": "C17-C4", "length_angstrom": 1.547}
{"bond": "C13-C6", "length_angstrom": 1.526}

{"angle": "C1-C2-O3", "value_degrees": 108.1}
{"angle": "C2-O3-C4", "value_degrees": 113.2}
{"angle": "O3-C4-C5", "value_degrees": 108.6}
{"angle": "O3-C4-C17", "value_degrees": 108.1}
{"angle": "C5-C4-C17", "value_degrees": 113.2}
{"angle": "C4-C5-C6", "value_degrees": 116.0}
{"angle": "C5-C6-N7", "value_degrees": 107.9}
{"angle": "C5-C6-C13", "value_degrees": 111.1}
{"angle": "N7-C6-C13", "value_degrees": 108.2}
{"angle": "C6-N7-C8", "value_degrees": 112.9}
{"angle": "N7-C8-C9", "value_degrees": 108.6}
{"angle": "C8-C9-C10", "value_degrees": 109.7}
{"angle": "C9-C10-N11", "value_degrees": 116.2}
{"angle": "C9-C10-C13", "value_degrees": 110.8}

CCO[C@H]1C[C@H]2NCC[C@@H](NC)[C@@H]2N[C@H](F)[C@@H]1C(C)(C)C:

{"bond": "C1-C2", "length_angstrom": 1.510}
{"bond": "C2-O3", "length_angstrom": 1.411}
{"bond": "O3-C4", "length_angstrom": 1.423}
{"bond": "C4-C5", "length_angstrom": 1.531}
{"bond": "C5-C6", "length_angstrom": 1.528}
{"bond": "C6-N7", "length_angstrom": 1.462}
{"bond": "N7-C8", "length_angstrom": 1.457}
{"bond": "C8-C9", "length_angstrom": 1.520}
{"bond": "C9-C10", "length_angstrom": 1.528}
{"bond": "C10-N11", "length_angstrom": 1.460}
{"bond": "N11-C12", "length_angstrom": 1.456}
{"bond": "C10-C13", "length_angstrom": 1.526}
{"bond": "C13-N14", "length_angstrom": 1.449}
{"bond": "N14-C15", "length_angstrom": 1.416}
{"bond": "C15-F16", "length_angstrom": 1.420}
{"bond": "C15-C17", "length_angstrom": 1.526}
{"bond": "C17-C18", "length_angstrom": 1.556}
{"bond": "C18-C19", "length_angstrom": 1.530}
{"bond": "C18-C20", "length_angstrom": 1.532}
{"bond": "C18-C21", "length_angstrom": 1.532}
{"bond": "C17-C4", "length_angstrom": 1.548}
{"bond": "C13-C6", "length_angstrom": 1.525}

{"angle": "C1-C2-O3", "value_degrees": 107.8}
{"angle": "C2-O3-C4", "value_degrees": 114.3}
{"angle": "O3-C4-C5", "value_degrees": 113.1}
{"angle": "O3-C4-C17", "value_degrees": 105.0}
{"angle": "C5-C4-C17", "value_degrees": 117.0}
{"angle": "C4-C5-C6", "value_degrees": 117.2}
{"angle": "C5-C6-N7", "value_degrees": 111.1}
{"angle": "C5-C6-C13", "value_degrees": 112.3}
{"angle": "N7-C6-C13", "value_degrees": 108.4}
{"angle": "C6-N7-C8", "value_degrees": 111.2}
{"angle": "N7-C8-C9", "value_degrees": 109.4}
{"angle": "C8-C9-C10", "value_degrees": 110.8}
{"angle": "C9-C10-N11", "value_degrees": 115.0}
{"angle": "C9-C10-C13", "value_degrees": 109.5}

CCO[C@H]1C[C@@H]2NCC[C@H](NC)[C@H]2N[C@@H](F)[C@H]1C(C)(C)C:

{"bond": "C1-C2", "length_angstrom": 1.510}
{"bond": "C2-O3", "length_angstrom": 1.415}
{"bond": "O3-C4", "length_angstrom": 1.422}
{"bond": "C4-C5", "length_angstrom": 1.522}
{"bond": "C5-C6", "length_angstrom": 1.523}
{"bond": "C6-N7", "length_angstrom": 1.464}
{"bond": "N7-C8", "length_angstrom": 1.455}
{"bond": "C8-C9", "length_angstrom": 1.518}
{"bond": "C9-C10", "length_angstrom": 1.526}
{"bond": "C10-N11", "length_angstrom": 1.461}
{"bond": "N11-C12", "length_angstrom": 1.456}
{"bond": "C10-C13", "length_angstrom": 1.537}
{"bond": "C13-N14", "length_angstrom": 1.471}
{"bond": "N14-C15", "length_angstrom": 1.409}
{"bond": "C15-F16", "length_angstrom": 1.432}
{"bond": "C15-C17", "length_angstrom": 1.549}
{"bond": "C17-C18", "length_angstrom": 1.557}
{"bond": "C18-C19", "length_angstrom": 1.530}
{"bond": "C18-C20", "length_angstrom": 1.535}
{"bond": "C18-C21", "length_angstrom": 1.536}
{"bond": "C17-C4", "length_angstrom": 1.539}
{"bond": "C13-C6", "length_angstrom": 1.533}

{"angle": "C1-C2-O3", "value_degrees": 108.0}
{"angle": "C2-O3-C4", "value_degrees": 113.2}
{"angle": "O3-C4-C5", "value_degrees": 109.7}
{"angle": "O3-C4-C17", "value_degrees": 109.4}
{"angle": "C5-C4-C17", "value_degrees": 118.3}
{"angle": "C4-C5-C6", "value_degrees": 115.4}
{"angle": "C5-C6-N7", "value_degrees": 107.6}
{"angle": "C5-C6-C13", "value_degrees": 114.1}
{"angle": "N7-C6-C13", "value_degrees": 107.6}
{"angle": "C6-N7-C8", "value_degrees": 112.3}
{"angle": "N7-C8-C9", "value_degrees": 108.2}
{"angle": "C8-C9-C10", "value_degrees": 110.4}
{"angle": "C9-C10-N11", "value_degrees": 114.4}
{"angle": "C9-C10-C13", "value_degrees": 111.1}

CCO[C@H]1C[C@H]2NCC[C@@]21O:

{"bond": "C1-C2", "length_angstrom": 1.508}
{"bond": "C2-O3", "length_angstrom": 1.424}
{"bond": "O3-C4", "length_angstrom": 1.399}
{"bond": "C4-C5", "length_angstrom": 1.561}
{"bond": "C5-C6", "length_angstrom": 1.543}
{"bond": "C6-N7", "length_angstrom": 1.451}
{"bond": "N7-C8", "length_angstrom": 1.502}
{"bond": "C8-C9", "length_angstrom": 1.591}
{"bond": "C9-C10", "length_angstrom": 1.511}
{"bond": "C10-O11", "length_angstrom": 1.426}
{"bond": "C10-C4", "length_angstrom": 1.563}
{"bond": "C10-C6", "length_angstrom": 1.517}

{"angle": "C1-C2-O3", "value_degrees": 108.3}
{"angle": "C2-O3-C4", "value_degrees": 111.6}
{"angle": "O3-C4-C5", "value_degrees": 114.9}
{"angle": "O3-C4-C10", "value_degrees": 116.4}
{"angle": "C5-C4-C10", "value_degrees": 87.0}
{"angle": "C4-C5-C6", "value_degrees": 84.8}
{"angle": "C5-C6-N7", "value_degrees": 136.8}
{"angle": "C5-C6-C10", "value_degrees": 89.4}
{"angle": "N7-C6-C10", "value_degrees": 105.2}
{"angle": "C6-N7-C8", "value_degrees": 99.3}
{"angle": "N7-C8-C9", "value_degrees": 109.8}
{"angle": "C8-C9-C10", "value_degrees": 99.3}
{"angle": "C9-C10-O11", "value_degrees": 106.9}
{"angle": "C9-C10-C4", "value_degrees": 141.2}

CCO[C@H]1C[C@@H]2NCC[C@]21O:

{"bond": "C1-C2", "length_angstrom": 1.508}
{"bond": "C2-O3", "length_angstrom": 1.419}
{"bond": "O3-C4", "length_angstrom": 1.401}
{"bond": "C4-C5", "length_angstrom": 1.563}
{"bond": "C5-C6", "length_angstrom": 1.551}
{"bond": "C6-N7", "length_angstrom": 1.453}
{"bond": "N7-C8", "length_angstrom": 1.511}
{"bond": "C8-C9", "length_angstrom": 1.576}
{"bond": "C9-C10", "length_angstrom": 1.515}
{"bond": "C10-O11", "length_angstrom": 1.422}
{"bond": "C10-C4", "length_angstrom": 1.563}
{"bond": "C10-C6", "length_angstrom": 1.508}

{"angle": "C1-C2-O3", "value_degrees": 108.3}
{"angle": "C2-O3-C4", "value_degrees": 111.5}
{"angle": "O3-C4-C5", "value_degrees": 110.0}
{"angle": "O3-C4-C10", "value_degrees": 115.3}
{"angle": "C5-C4-C10", "value_degrees": 86.3}
{"angle": "C4-C5-C6", "value_degrees": 85.6}
{"angle": "C5-C6-N7", "value_degrees": 135.8}
{"angle": "C5-C6-C10", "value_degrees": 88.6}
{"angle": "N7-C6-C10", "value_degrees": 100.3}
{"angle": "C6-N7-C8", "value_degrees": 100.6}
{"angle": "N7-C8-C9", "value_degrees": 107.2}
{"angle": "C8-C9-C10", "value_degrees": 99.2}
{"angle": "C9-C10-O11", "value_degrees": 109.4}
{"angle": "C9-C10-C4", "value_degrees": 140.0}

CCO[C@H]1C[C@@H]2NCC[C@@]21O:

{"bond": "C1-C2", "length_angstrom": 1.508}
{"bond": "C2-O3", "length_angstrom": 1.425}
{"bond": "O3-C4", "length_angstrom": 1.409}
{"bond": "C4-C5", "length_angstrom": 1.535}
{"bond": "C5-C6", "length_angstrom": 1.547}
{"bond": "C6-N7", "length_angstrom": 1.458}
{"bond": "N7-C8", "length_angstrom": 1.472}
{"bond": "C8-C9", "length_angstrom": 1.533}
{"bond": "C9-C10", "length_angstrom": 1.518}
{"bond": "C10-O11", "length_angstrom": 1.402}
{"bond": "C10-C4", "length_angstrom": 1.562}
{"bond": "C10-C6", "length_angstrom": 1.568}

{"angle": "C1-C2-O3", "value_degrees": 108.1}
{"angle": "C2-O3-C4", "value_degrees": 112.3}
{"angle": "O3-C4-C5", "value_degrees": 111.5}
{"angle": "O3-C4-C10", "value_degrees": 112.8}
{"angle": "C5-C4-C10", "value_degrees": 89.9}
{"angle": "C4-C5-C6", "value_degrees": 91.2}
{"angle": "C5-C6-N7", "value_degrees": 114.4}
{"angle": "C5-C6-C10", "value_degrees": 89.3}
{"angle": "N7-C6-C10", "value_degrees": 108.7}
{"angle": "C6-N7-C8", "value_degrees": 104.5}
{"angle": "N7-C8-C9", "value_degrees": 106.3}
{"angle": "C8-C9-C10", "value_degrees": 103.8}
{"angle": "C9-C10-O11", "value_degrees": 111.1}
{"angle": "C9-C10-C4", "value_degrees": 115.9}